Calculated reaction enthalpies from bond strengths (isolated molecules, 298.15 K, bond dissociation enthalpies in kcal/mol, ±0.5 kcal/mol)

C=C(C)CC(=O)C(C)=O + hydrogen, [H][H] → isobutene, C=C(C)C + CC(=O)C=O: ΔH -2.9 kcal/mol
  broken: C-C in C=C(C)CC(=O)C(C)=O 70.6, H-H in hydrogen, [H][H] 104.1
  formed: C-H in isobutene, C=C(C)C 89.0, C-H in CC(=O)C=O 88.6

COS(=O)(=O)OCc1ccc([N+](=O)[O-])cc1 + chloromethane, CCl → methane, C + COS(=O)(=O)OCc1ccc([N+](=O)[O-])cc1Cl: ΔH -3.2 kcal/mol
  broken: H-C in COS(=O)(=O)OCc1ccc([N+](=O)[O-])cc1 113.8, C-Cl in chloromethane, CCl 83.6
  formed: H-C in methane, C 104.7, C-Cl in COS(=O)(=O)OCc1ccc([N+](=O)[O-])cc1Cl 95.9

C#CCC(Br)CC + methane, C → C#CCC(Br)CCC + hydrogen, [H][H]: ΔH 12.6 kcal/mol
  broken: C-H in C#CCC(Br)CC 101.9, C-H in methane, C 104.7
  formed: C-C in C#CCC(Br)CCC 89.9, H-H in hydrogen, [H][H] 104.1